Electron affinities of radicals (calculated, isolated molecules, 298.15 K, from a machine-learned potential, ±2 kJ/mol):

radical,anion,electron affinity (kJ/mol)
COC(=O)N1CCN([NH])CC1,COC(=O)N1CCN([NH-])CC1,44
COC(=O)N1CCN([N]C(C)=O)CC1,COC(=O)N1CCN([N-]C(C)=O)CC1,201
[CH2]C(=O)NN1CCN(C(=O)OC)CC1,[CH2-]C(=O)NN1CCN(C(=O)OC)CC1,179
COC(=O)N1CCN([O])CC1,COC(=O)N1CCN([O-])CC1,87
[CH2]C(=O)ON1CCN(C(=O)OC)CC1,[CH2-]C(=O)ON1CCN(C(=O)OC)CC1,192
[CH2]S(=O)(=O)N1CCN(C(=O)OC)CC1,[CH2-]S(=O)(=O)N1CCN(C(=O)OC)CC1,233